Geometry and vibrations, calculated (isolated molecules, Å, at the energy minimum)

**COCC[SiH2]N(C)C, C5H15NOSi**

Frequencies (harmonic, cm-1): 34, 67, 76, 103, 136, 203, 217, 233, 239, 282, 285, 323, 366, 461, 589, 663, 712, 716, 809, 901, 934, 963, 997, 1034, 1056, 1099, 1129, 1163, 1178, 1182, 1189, 1228, 1231, 1258, 1312, 1337, 1414, 1443, 1451, 1477, 1480, 1487, 1496, 1499, 1512, 1514, 1532, 1534, 2221, 2229, 2971, 2976, 2990, 2993, 3003, 3030, 3034, 3044, 3049, 3078, 3099, 3115, 3133
Zero-point energy: 125.1 kcal/mol
Entropy at 298.15 K (vibrations below 60 cm^-1 counted as 60): 442.3 J/(mol K)
Rotational constants (GHz): 2.269, 1.121, 0.874

23
COCC[SiH2]N(C)C C5H15NOSi
C -1.058 2.391 1.225
O -0.864 1.214 0.478
C -1.249 1.381 -0.874
C -0.970 0.083 -1.602
Si 0.790 -0.537 -1.355
N 1.172 -1.345 0.102
C 1.484 -0.635 1.324
C 0.679 -2.686 0.343
H -0.474 3.220 0.813
H -0.728 2.191 2.241
H -2.113 2.680 1.239
H -2.309 1.662 -0.922
H -0.669 2.199 -1.319
H -1.676 -0.686 -1.278
H -1.133 0.229 -2.674
H 1.041 -1.508 -2.444
H 1.691 0.632 -1.469
H 0.602 -0.496 1.958
H 1.888 0.350 1.095
H 2.234 -1.190 1.894
H 1.414 -3.262 0.911
H 0.506 -3.202 -0.601
H -0.258 -2.688 0.912

**COCC[SiH2]O, C3H10O2Si**

Frequencies (harmonic, cm-1): 54, 94, 126, 203, 226, 239, 318, 456, 467, 613, 685, 729, 754, 868, 897, 967, 981, 998, 1008, 1054, 1157, 1183, 1187, 1232, 1258, 1318, 1416, 1445, 1483, 1500, 1514, 1534, 2215, 2267, 2984, 3006, 3020, 3041, 3066, 3091, 3144, 3832
Zero-point energy: 82.4 kcal/mol
Entropy at 298.15 K (vibrations below 60 cm^-1 counted as 60): 375.3 J/(mol K)
Rotational constants (GHz): 4.754, 1.757, 1.397

16
COCC[SiH2]O C3H10O2Si
C 0.263 -2.271 0.496
O -0.219 -0.953 0.353
C 0.120 -0.405 -0.915
C -0.438 1.003 -0.993
Si 0.043 2.036 0.492
O -0.682 1.480 1.852
H 1.351 -2.303 0.394
H -0.015 -2.615 1.488
H -0.182 -2.932 -0.252
H -0.285 -1.049 -1.704
H 1.211 -0.393 -1.019
H -1.527 0.969 -1.072
H -0.066 1.484 -1.902
H -0.383 3.435 0.320
H 1.521 1.995 0.600
H -0.711 0.519 1.861